Computed positions (Å), displacements from the relaxed shape (Å), forces (eV/Å, ±0.009) and work on the way back, half of force times distance (eV), distorted molecules. Atoms in the order of the SMILES, hydrogens last

C#C/C=C\C=C\SC:

atom	x (Å)	y (Å)	z (Å)	dx (Å)	dy (Å)	dz (Å)	Fx (eV/Å)	Fy (eV/Å)	Fz (eV/Å)	work (eV)
C1	2.57	2.65	1.71	0.00	0.00	0.00	0.25	-6.61	-3.27	0.00
C2	2.61	1.56	1.18	0.00	0.00	0.00	-0.01	0.10	0.05	0.00
C3	2.66	0.29	0.55	0.00	0.00	0.00	-0.01	-0.03	-0.02	0.00
C4	1.59	-0.33	0.01	0.00	0.00	0.00	0.04	0.01	0.02	0.00
C5	0.26	0.21	-0.01	0.00	0.00	0.00	0.00	0.01	-0.01	0.00
C6	-0.77	-0.44	-0.57	0.00	0.00	0.00	-0.02	0.01	0.01	0.00
S7	-2.37	0.23	-0.71	0.00	0.00	0.00	0.00	-0.01	0.00	0.00
C8	-3.32	-1.29	-0.93	0.00	0.00	0.00	-0.01	0.03	-0.01	0.00
H9	2.54	3.48	2.13	0.01	-0.12	-0.05	-0.24	6.53	3.22	0.47
H10	3.63	-0.20	0.52	0.00	0.00	0.00	-0.01	0.00	0.00	0.00
H11	1.74	-1.30	-0.44	0.00	0.00	0.00	0.00	0.00	0.00	0.00
H12	0.10	1.19	0.45	0.00	0.00	0.00	0.00	0.00	0.00	0.00
H13	-0.63	-1.42	-1.02	0.00	0.00	0.00	0.00	-0.01	-0.01	0.00
H14	-3.28	-1.91	-0.04	0.00	0.00	0.00	0.01	-0.01	0.01	0.00
H15	-4.35	-0.99	-1.11	0.00	0.00	0.00	0.00	0.00	0.00	0.00
H16	-2.96	-1.84	-1.79	0.00	0.00	0.00	0.00	-0.01	-0.01	0.00

Sum of the work: 0.47 eV. Energy above the relaxed shape: 0.41 eV

C#CCC(=N)C(=C)C:

atom	x (Å)	y (Å)	z (Å)	dx (Å)	dy (Å)	dz (Å)	Fx (eV/Å)	Fy (eV/Å)	Fz (eV/Å)	work (eV)
C1	-0.28	3.57	0.83	-0.09	0.00	-0.11	2.24	6.34	3.15	0.27
C2	-0.45	2.51	0.38	0.05	0.02	-0.11	-1.03	-2.26	-0.88	0.00
C3	-0.86	1.24	-0.05	-0.03	0.06	-0.01	0.21	-1.89	4.50	0.08
C4	0.26	0.21	0.09	-0.02	0.06	-0.07	-0.55	-0.85	2.07	0.09
N5	1.31	0.42	0.79	-0.08	0.02	0.05	0.19	-2.07	-1.29	0.06
C6	0.01	-1.17	-0.35	-0.02	0.05	-0.01	4.09	-2.20	2.65	0.11
C7	-1.06	-1.65	-0.87	0.05	-0.10	0.09	-4.86	4.09	-1.81	0.41
C8	1.24	-2.35	0.09	0.11	-0.14	0.21	-4.40	2.38	-17.68	2.27
H9	0.10	4.52	1.35	0.03	0.00	0.02	-1.09	-2.12	-1.36	0.03
H10	-0.99	1.21	-1.00	0.06	-0.05	0.10	-1.48	0.36	-6.45	0.38
H11	-1.85	0.94	0.41	-0.11	0.12	-0.03	1.31	0.04	-0.22	0.07
H12	1.33	1.34	1.10	-0.09	-0.03	0.06	0.09	2.19	0.82	0.01
H13	-1.93	-0.83	-1.10	-0.02	0.02	0.02	1.86	-2.04	0.35	0.04
H14	-1.30	-2.57	-1.29	-0.04	-0.01	0.02	0.02	-1.87	-0.13	-0.01
H15	0.87	-3.25	-0.67	0.01	-0.07	-0.14	0.98	1.89	2.65	0.25
H16	1.22	-2.47	0.97	-0.12	-0.15	0.02	0.50	-1.76	12.71	-0.23
H17	1.91	-1.82	-0.54	-0.15	0.05	0.04	1.94	-0.23	0.91	0.13

Sum of the work: 3.95 eV. Energy above the relaxed shape: 4.03 eV